Electron affinities of radicals (computed, isolated molecules, 298.15 K, from a machine-learned potential, ±2 kJ/mol):

radical: anion | electron affinity (kJ/mol)
- CC(C)(C)COC[S]: CC(C)(C)COC[S-] | 218
- CC(C)CO[CH]C#N: CC(C)CO[CH-]C#N | 123
- CC(C)CO[CH]C(=O)O: CC(C)CO[CH-]C(=O)O | 139
- CC(C)CO[CH]C(N)=O: CC(C)CO[CH-]C(N)=O | 112
- CC(C)COCC([NH])=O: CC(C)COCC([NH-])=O | 293
- CC(C)COCC[NH]: CC(C)COCC[NH-] | 78